Computed electron affinities of radicals (isolated molecules, 298.15 K, machine-learned potential, ±2 kJ/mol):

{"radical": "C=CC1CC[C](C(C)=O)C1", "anion": "C=CC1CC[C-](C(C)=O)C1", "electron_affinity_kj_per_mol": 144.8}
{"radical": "[CH2]C(=O)C1CCC(C=C)C1", "anion": "C=CC1CCC(C([CH2-])=O)C1", "electron_affinity_kj_per_mol": 192.0}
{"radical": "CC(C)c1cccc(NC(=O)[CH]Br)c1", "anion": "CC(C)c1cccc(NC(=O)[CH-]Br)c1", "electron_affinity_kj_per_mol": 209.2}
{"radical": "CC(C)c1cccc([N]C(=O)CBr)c1", "anion": "CC(C)c1cccc([N-]C(=O)CBr)c1", "electron_affinity_kj_per_mol": 285.1}
{"radical": "COC1NC(=O)[C]1C=O", "anion": "COC1NC(=O)[C-]1C=O", "electron_affinity_kj_per_mol": 289.2}
{"radical": "[C]#CCSCSC", "anion": "[C-]#CCSCSC", "electron_affinity_kj_per_mol": 318.0}
{"radical": "C#CC(CC([NH])=O)Oc1ccon1", "anion": "C#CC(CC([NH-])=O)Oc1ccon1", "electron_affinity_kj_per_mol": 326.3}
{"radical": "COC1[N]C(=O)C1C=O", "anion": "COC1[N-]C(=O)C1C=O", "electron_affinity_kj_per_mol": 333.6}
{"radical": "CC(=O)C=C([O])Cl", "anion": "CC(=O)C=C([O-])Cl", "electron_affinity_kj_per_mol": 336.3}
{"radical": "[C]#CC(CC(N)=O)Oc1ccon1", "anion": "[C-]#CC(CC(N)=O)Oc1ccon1", "electron_affinity_kj_per_mol": 382.4}
{"radical": "O=CC1=N[N]N=N1", "anion": "O=Cc1nn[n-]n1", "electron_affinity_kj_per_mol": 455.2}